Bond strengths of CN(C)c1c[nH]c(C(F)(F)F)n1, calculated (gas phase, 298.15 K, ±2 kJ/mol)

bond  radicals formed                                     bond dissociation enthalpy (kJ/mol)
C-F   CN(C)c1c[nH]c([C](F)F)n1 + fluorine atom, [F]       498
C-C   CN(C)c1c[nH][c]n1 + F[C](F)F                        472
C-H   CN(C)c1[c][nH]c(C(F)(F)F)n1 + hydrogen atom, [H]    462
C-N   C[N]C + FC(F)(F)c1n[c]c[nH]1                        430
C-H   [CH2]N(C)c1c[nH]c(C(F)(F)F)n1 + hydrogen atom, [H]  384
N-H   CN(C)C1=C[N]C(C(F)(F)F)=N1 + hydrogen atom, [H]     334
C-N   methyl radical, [CH3] + C[N]c1c[nH]c(C(F)(F)F)n1    292